# Geometry and vibrations (calculated, isolated molecules, Å, at the energy minimum)

## O=[N+]([O-])c1cc2c(F)c(/C=C\c3ccccc3)cnc2cn1, C16H10FN3O2

Vibrational wavenumbers, cm⁻¹: 19, 24, 30, 52, 70, 105, 127, 171, 174, 198, 233, 287, 289, 317, 345, 401, 411, 431, 465, 478, 492, 508, 551, 564, 591, 605, 627, 649, 670, 699, 709, 742, 751, 771, 776, 788, 813, 843, 861, 867, 917, 922, 941, 958, 977, 991, 992, 1005, 1009, 1017, 1049, 1095, 1102, 1162, 1172, 1174, 1200, 1216, 1245, 1283, 1297, 1326, 1343, 1358, 1364, 1380, 1421, 1437, 1451, 1471, 1483, 1513, 1532, 1598, 1610, 1622, 1643, 1651, 1665, 1690, 3154, 3176, 3180, 3180, 3183, 3190, 3192, 3201, 3211, 3246
Zero-point energy: 145.4 kcal/mol
Entropy at 298.15 K (vibrations below 60 cm^-1 counted as 60): 557.0 J/(mol K)
Rotational constants (GHz): 0.744, 0.130, 0.119

32
C16H10FN3O2
N 4.4907 -2.7639 -2.7687
H -3.0447 -1.8079 1.6431
C 3.1518 -1.7333 0.3989
C -2.5593 1.4391 0.7742
O 5.3289 -3.5329 -2.3460
H -4.3193 1.7456 3.6645
C -3.8102 1.2664 2.8406
C 0.2286 1.0779 -0.5829
C 0.9682 0.4897 -1.5715
C -1.9511 2.2869 -0.2634
H -3.3008 3.1189 1.8851
C 1.9609 -0.4681 -1.2819
F 0.7531 0.8042 -2.8497
H -0.5181 2.7813 -1.6908
H -4.1806 -0.7242 3.5565
H 3.3222 -1.9745 1.4401
C -3.0896 -0.7301 1.7069
C -0.7766 2.1030 -0.8879
N 1.4728 -0.1757 1.0914
H -2.0264 -0.4354 -0.1310
O 4.2707 -2.5262 -3.9502
H 0.0241 1.1786 1.5647
N 3.8760 -2.3527 -0.5040
H -2.5297 3.1548 -0.5580
C 3.6493 -2.0371 -1.7833
C 2.1637 -0.7689 0.0798
C -2.5091 0.0432 0.7101
C -3.7331 -0.1211 2.7797
C 2.7388 -1.1319 -2.2525
H 2.6263 -0.9439 -3.3076
C 0.5593 0.6990 0.7549
C -3.2368 2.0395 1.8390

## O=[N+]([O-])c1cc2ccncc2nc1Oc1cccnc1, C13H8N4O3

Vibrational wavenumbers, cm⁻¹: 20, 32, 46, 62, 75, 115, 154, 199, 228, 268, 282, 332, 377, 389, 414, 430, 467, 487, 539, 549, 581, 593, 622, 642, 667, 715, 728, 751, 776, 792, 807, 822, 830, 863, 898, 931, 943, 946, 954, 968, 993, 1000, 1041, 1058, 1062, 1099, 1123, 1173, 1212, 1226, 1234, 1268, 1275, 1285, 1341, 1354, 1369, 1390, 1435, 1454, 1459, 1473, 1511, 1526, 1596, 1606, 1630, 1636, 1647, 1674, 3179, 3183, 3185, 3188, 3204, 3205, 3209, 3218
Zero-point energy: 124.4 kcal/mol
Entropy at 298.15 K (vibrations below 60 cm^-1 counted as 60): 522.0 J/(mol K)
Rotational constants (GHz): 0.472, 0.265, 0.181

28
C13H8N4O3
H 3.0082 0.6457 -0.0113
H 0.1051 -4.7818 2.2133
O -1.4958 -0.8720 0.5842
C 2.4695 1.2808 -0.7035
H -1.0967 -3.4421 0.4433
H 3.0725 3.6894 -2.7878
N -3.0376 0.5320 -1.2710
C -0.7705 -1.6178 1.5084
H 1.0300 -3.5822 4.1784
C 0.3779 1.9400 -1.7249
H 0.6252 3.5534 -3.1527
N 0.4559 0.1644 -0.0548
C -1.0210 1.7508 -1.8425
C 1.0691 1.1097 -0.8238
H -1.6205 2.3508 -2.5126
C 0.5086 -3.0402 3.4011
N 3.1521 2.1717 -1.3857
O -3.7586 1.5154 -1.3647
N 0.3993 -1.7197 3.5811
C 2.4726 2.9691 -2.2498
C -1.6058 0.7789 -1.0950
C -0.0071 -3.7114 2.3007
C -0.2359 -1.0223 2.6426
C 1.1184 2.8949 -2.4514
H -0.3245 0.0460 2.7897
C -0.6684 -2.9808 1.3211
O -3.3984 -0.6292 -1.3520
C -0.8241 0.0065 -0.1805